Calculated bond lengths and angles (isolated molecules, atoms numbered as in the SMILES, hydrogens last)

**CN(C)COC(=S)CCCO**

bond	length (Å)
C1-N2	1.454
N2-C3	1.452
N2-C4	1.403
C4-O5	1.477
O5-C6	1.316
C6=S7	1.643
C6-C8	1.505
C8-C9	1.532
C9-C10	1.520
C10-O11	1.420
C1-H12	1.088
C1-H13	1.088
C1-H14	1.096
C3-H15	1.089
C3-H16	1.088
C3-H17	1.096
C4-H18	1.087
C4-H19	1.087
C8-H20	1.088
C8-H21	1.092
C9-H22	1.092
C9-H23	1.091
C10-H24	1.095
C10-H25	1.089
O11-H26	0.961

angle	value (degrees)
C1-N2-C3	112.4
C1-N2-C4	113.9
C3-N2-C4	114.1
N2-C4-O5	109.9
C4-O5-C6	118.9
O5-C6-S7	125.4
O5-C6-C8	110.5
S7-C6-C8	124.1
C6-C8-C9	112.9
C8-C9-C10	113.8
C9-C10-O11	113.1

**CN(C)COC(=S)CN(C)C**

bond	length (Å)
C1-N2	1.453
N2-C3	1.453
N2-C4	1.406
C4-O5	1.472
O5-C6	1.326
C6=S7	1.636
C6-C8	1.518
C8-N9	1.455
N9-C10	1.450
N9-C11	1.452
C1-H12	1.088
C1-H13	1.096
C1-H14	1.088
C3-H15	1.089
C3-H16	1.096
C3-H17	1.089
C4-H18	1.088
C4-H19	1.088
C8-H20	1.091
C8-H21	1.087
C10-H22	1.089
C10-H23	1.089
C10-H24	1.099
C11-H25	1.089
C11-H26	1.088
C11-H27	1.098

angle	value (degrees)
C1-N2-C3	112.3
C1-N2-C4	113.9
C3-N2-C4	113.8
N2-C4-O5	110.0
C4-O5-C6	118.4
O5-C6-S7	125.5
O5-C6-C8	110.5
S7-C6-C8	123.9
C6-C8-N9	114.3
C8-N9-C10	114.0
C8-N9-C11	113.7
C10-N9-C11	111.5

**COC(=O)CC(=S)OC**

bond	length (Å)
C1-O2	1.434
O2-C3	1.341
C3=O4	1.201
C3-C5	1.513
C5-C6	1.501
C6=S7	1.627
C6-O8	1.327
O8-C9	1.430
C1-H10	1.086
C1-H11	1.087
C1-H12	1.083
C5-H13	1.090
C5-H14	1.086
C9-H15	1.084
C9-H16	1.087
C9-H17	1.087

angle	value (degrees)
C1-O2-C3	114.2
O2-C3-O4	124.1
O2-C3-C5	110.1
O4-C3-C5	125.8
C3-C5-C6	111.1
C5-C6-S7	124.3
C5-C6-O8	109.5
S7-C6-O8	126.2
C6-O8-C9	117.6

**COC(=O)CC(=S)OCC=O**

bond	length (Å)
C1-O2	1.433
O2-C3	1.339
C3=O4	1.201
C3-C5	1.513
C5-C6	1.499
C6=S7	1.624
C6-O8	1.335
O8-C9	1.413
C9-C10	1.510
C10=O11	1.201
C1-H12	1.086
C1-H13	1.083
C1-H14	1.087
C5-H15	1.090
C5-H16	1.086
C9-H17	1.090
C9-H18	1.091
C10-H19	1.104

angle	value (degrees)
C1-O2-C3	114.3
O2-C3-O4	124.2
O2-C3-C5	110.0
O4-C3-C5	125.8
C3-C5-C6	111.3
C5-C6-S7	124.6
C5-C6-O8	109.1
S7-C6-O8	126.3
C6-O8-C9	117.7
O8-C9-C10	112.2
C9-C10-O11	124.2